Conformers of C=C[C@H](N/C=C/Cl)N(C)C, calculated (gas phase, atoms numbered as in the SMILES, hydrogens last, from a machine-learned potential, ±0.004 eV)

{"conformer": "1", "shape": "C1-C2-C3-N4 -143°; C2-C3-N4-C5 73°; C3-N4-C5-C6 -14°; C2-C3-N8-C9 49°", "relative_energy_ev": 0.000}
{"conformer": "2", "shape": "C1-C2-C3-N4 -15°; C2-C3-N4-C5 156°; C3-N4-C5-C6 152°; C2-C3-N8-C9 -167°", "relative_energy_ev": 0.011}
{"conformer": "3", "shape": "C1-C2-C3-N4 -131°; C2-C3-N4-C5 171°; C3-N4-C5-C6 -146°; C2-C3-N8-C9 53°", "relative_energy_ev": 0.014}
{"conformer": "4", "shape": "C1-C2-C3-N4 -113°; C2-C3-N4-C5 -61°; C3-N4-C5-C6 -25°; C2-C3-N8-C9 177°", "relative_energy_ev": 0.046}
{"conformer": "5", "shape": "C1-C2-C3-N4 29°; C2-C3-N4-C5 163°; C3-N4-C5-C6 21°; C2-C3-N8-C9 -66°", "relative_energy_ev": 0.046}